# Conformers (computed, isolated molecules, atoms numbered as in the SMILES, hydrogens last, ±0.1 kcal/mol)

## O/C(=C/C(F)F)Cc1ccco1

conformer: shape, ΔE (kcal/mol)
1: H13-O1-C2-C3 169°; C2-C3-C4-F5 60°; O1-C2-C7-C8 55°; C2-C7-C8-C9 107°, 0.00
2: H13-O1-C2-C3 -4°; C2-C3-C4-F5 119°; O1-C2-C7-C8 -87°; C2-C7-C8-C9 105°, 0.04
3: H13-O1-C2-C3 4°; C2-C3-C4-F5 129°; O1-C2-C7-C8 86°; C2-C7-C8-C9 -109°, 0.05
4: H13-O1-C2-C3 -166°; C2-C3-C4-F5 -126°; O1-C2-C7-C8 -58°; C2-C7-C8-C9 -107°, 1.39

## O/C(=C\C(F)F)Cc1ccco1

1: H13-O1-C2-C3 -1°; C2-C3-C4-F5 -110°; O1-C2-C7-C8 -176°; C2-C7-C8-C9 -101°, 0.00
2: H13-O1-C2-C3 -167°; C2-C3-C4-F5 -121°; O1-C2-C7-C8 -55°; C2-C7-C8-C9 -109°, 0.18
3: H13-O1-C2-C3 -3°; C2-C3-C4-F5 -108°; O1-C2-C7-C8 -68°; C2-C7-C8-C9 109°, 0.80
4: H13-O1-C2-C3 1°; C2-C3-C4-F5 -9°; O1-C2-C7-C8 -67°; C2-C7-C8-C9 6°, 1.46
5: H13-O1-C2-C3 -2°; C2-C3-C4-F5 -106°; O1-C2-C7-C8 -68°; C2-C7-C8-C9 28°, 1.51

## O/C(=C/C(F)F)Cc1cccs1

1: H13-O1-C2-C3 -166°; C2-C3-C4-F5 56°; O1-C2-C7-C8 -46°; C2-C7-C8-C9 100°, 0.00
2: H13-O1-C2-C3 -5°; C2-C3-C4-F5 121°; O1-C2-C7-C8 -82°; C2-C7-C8-C9 -120°, 0.20
3: H13-O1-C2-C3 -3°; C2-C3-C4-F5 -113°; O1-C2-C7-C8 -75°; C2-C7-C8-C9 -69°, 0.32
4: H13-O1-C2-C3 164°; C2-C3-C4-F5 -59°; O1-C2-C7-C8 55°; C2-C7-C8-C9 77°, 0.52
5: H13-O1-C2-C3 -163°; C2-C3-C4-F5 -115°; O1-C2-C7-C8 -53°; C2-C7-C8-C9 -73°, 0.52

## O/C(=C/C1CC1)CCc1ccccc1

1: H15-O1-C2-C3 1°; C2-C3-C4-C5 -135°; O1-C2-C7-C8 -58°; C2-C7-C8-C9 -67°; C7-C8-C9-C10 -92°, 0.00
2: H15-O1-C2-C3 -1°; C2-C3-C4-C5 134°; O1-C2-C7-C8 -78°; C2-C7-C8-C9 -67°; C7-C8-C9-C10 94°, 0.22
3: H15-O1-C2-C3 -1°; C2-C3-C4-C5 -126°; O1-C2-C7-C8 -65°; C2-C7-C8-C9 180°; C7-C8-C9-C10 -91°, 1.28
4: H15-O1-C2-C3 1°; C2-C3-C4-C5 -153°; O1-C2-C7-C8 74°; C2-C7-C8-C9 -179°; C7-C8-C9-C10 90°, 1.92

## O/C(=C\C1CC1)CCc1ccccc1

1: H15-O1-C2-C3 -2°; C2-C3-C4-C5 55°; O1-C2-C7-C8 -62°; C2-C7-C8-C9 -57°; C7-C8-C9-C10 99°, 0.00
2: H15-O1-C2-C3 2°; C2-C3-C4-C5 -124°; O1-C2-C7-C8 63°; C2-C7-C8-C9 59°; C7-C8-C9-C10 -94°, 0.02
3: H15-O1-C2-C3 3°; C2-C3-C4-C5 -127°; O1-C2-C7-C8 -62°; C2-C7-C8-C9 -61°; C7-C8-C9-C10 -84°, 0.71
4: H15-O1-C2-C3 2°; C2-C3-C4-C5 -124°; O1-C2-C7-C8 66°; C2-C7-C8-C9 -178°; C7-C8-C9-C10 -86°, 1.25

## O/C(=C/C1CC1)COc1ccccc1

1: H15-O1-C2-C3 -161°; C2-C3-C4-C5 153°; O1-C2-C7-O8 -44°; C2-C7-O8-C9 -79°; C7-O8-C9-C10 -174°, 0.00
2: H15-O1-C2-C3 -160°; C2-C3-C4-C5 155°; O1-C2-C7-O8 -45°; C2-C7-O8-C9 -77°; C7-O8-C9-C10 3°, 0.00
3: H15-O1-C2-C3 -166°; C2-C3-C4-C5 51°; O1-C2-C7-O8 -36°; C2-C7-O8-C9 -79°; C7-O8-C9-C10 -174°, 0.74
4: H15-O1-C2-C3 -161°; C2-C3-C4-C5 -130°; O1-C2-C7-O8 -42°; C2-C7-O8-C9 175°; C7-O8-C9-C10 4°, 0.88
5: H15-O1-C2-C3 -160°; C2-C3-C4-C5 51°; O1-C2-C7-O8 -41°; C2-C7-O8-C9 178°; C7-O8-C9-C10 2°, 1.14